## Calculated tautomeric equilibria (gas phase, 298.15 K, ±0.4 kcal/mol)

tautomer A: tautomer B; ΔH (A to B) (kcal/mol); ΔG (A to B) (kcal/mol); B at equilibrium (%)
- C=Cc1ccc(=O)[nH]n1: C=Cc1ccc(O)nn1; 6.4; 6.4; <1
- CC=C1C=CC(=O)N=N1: C=Cc1ccc(O)nn1; -19.2; -18.7; >99
- C=CCOC=CO: C=CCOCC=O; -4.8; -5.6; >99
- N=C(O)CN=CCS: NC(=O)CN=CCS; -12.3; -12.8; >99
- NC(O)=CN=CCS: NC(=O)CN=CCS; -15.1; -15.7; >99